# Reaction enthalpies from bond strengths (calculated, gas phase, 298.15 K, bond dissociation enthalpies in kJ/mol, ±3 kJ/mol)

OC1=CCCC1c1ccc(Cl)cc1 + OO (hydrogen peroxide) -> OC1=CCCC1O + Oc1ccc(Cl)cc1: ΔH -225.3 kJ/mol
  broken: C-C in OC1=CCCC1c1ccc(Cl)cc1 375.6, O-O in OO (hydrogen peroxide) 209.5
  formed: C-O in OC1=CCCC1O 343.8, C-O in Oc1ccc(Cl)cc1 466.6